Enthalpies of isomers of C16H29N3O2S, calculated (isolated molecules, 298.15 K, ±0.9 kcal/mol)

isomer: ΔH relative to the lowest isomer listed (kcal/mol)
CO[C@H]1CC[C@H](O)[C@H](/N=N/[C@]23CCCSCC[C@H]2NCC3)C1: 16.2
O=C(C[C@H]1CCC[C@H](NO)C1)[C@@H]1CCN[C@H]2SCNCC[C@@H]21: 13.8
CCO[C@H]1CCCN[C@H]1SC[C@@H]1C[C@](C#N)(OCC)CCN1: 0.0